Calculated geometry (isolated molecules, Å, at the energy minimum):

16
C7H6O3
H 3.15 -0.06 2.34
H -2.04 -0.81 -1.54
C 1.26 -0.09 0.52
H 0.93 0.19 1.50
O -0.97 0.19 -0.07
O 0.46 -0.40 -1.71
H 2.87 -0.68 -0.72
C -2.01 0.17 -1.06
H -1.79 0.91 -1.83
H -5.26 0.93 0.59
C -3.27 0.47 -0.40
C -4.33 0.71 0.13
C 2.54 -0.40 0.27
C 3.53 -0.36 1.35
O 4.70 -0.64 1.20
C 0.24 -0.13 -0.56

Structure: C#CCOC(=O)/C=C/C=O

16
C7H6O3
C 0.05 0.01 0.34
O -0.03 0.16 -0.99
H 1.55 1.48 -1.17
O 0.52 0.84 1.08
H 0.25 -0.10 3.14
C 0.51 1.40 -1.47
H -1.07 -2.74 2.14
C -0.20 -1.09 3.22
H -0.03 2.23 -1.01
C 0.28 1.47 -4.11
H 0.19 1.50 -5.17
C -0.53 -1.30 0.73
O -0.35 -1.63 4.30
C 0.38 1.43 -2.92
H -0.89 -1.90 -0.10
C -0.63 -1.77 1.98

Structure: C#CCOC(=O)/C=C\C=O

20
C8H10O2
H 0.30 -2.92 -0.97
H -2.00 -0.59 -2.05
H 0.45 -1.78 1.09
H -1.85 -2.23 -2.70
H 1.12 2.51 1.28
H 0.61 -1.81 -3.08
H 1.20 2.55 5.51
H -1.57 -0.83 -3.75
O -0.06 1.08 -0.47
C 0.05 -1.22 -2.35
C 0.24 -1.84 -1.00
O 0.49 0.57 1.65
C 0.97 2.38 4.48
H -0.59 2.34 1.68
C 0.41 1.98 1.92
C 0.22 0.25 0.36
C 0.31 -1.21 0.18
C 0.72 2.18 3.32
H 0.42 -0.20 -2.36
C -1.44 -1.22 -2.74

Structure: C#CCOC(=O)/C=C\CC

18
C8H7NO2
O -0.68 1.03 0.67
H 1.38 -0.17 0.01
H -1.24 4.61 3.16
H 1.92 -2.47 -2.66
H -2.44 1.96 0.09
H -2.57 0.95 1.52
C 0.50 -0.65 -0.41
C 1.83 -2.44 -1.57
N 3.98 -1.32 -0.58
C 3.04 -1.82 -1.03
H 1.79 -3.48 -1.24
C -0.82 -0.06 -0.11
C -1.44 3.77 2.54
C -1.64 2.81 1.85
H -0.35 -2.16 -1.56
O -1.88 -0.47 -0.50
C 0.57 -1.74 -1.18
C -1.93 1.66 1.00

Structure: C#CCOC(=O)/C=C/CC#N

18
C8H7NO2
H 1.12 -1.99 -1.35
N -0.20 -3.30 -3.89
H 1.01 2.58 2.50
H 0.00 1.71 -1.62
C 0.01 -0.32 -2.14
C 0.64 1.60 2.21
O 0.54 -0.56 0.71
C 0.14 -1.78 -1.78
H 1.39 0.84 2.42
C -0.60 1.28 2.92
C -0.05 -2.64 -2.95
C 0.38 0.50 0.16
H -0.59 -2.06 -1.02
H -2.52 0.81 4.01
O 0.43 1.69 0.79
H -0.19 -0.10 -3.18
C -1.62 1.04 3.50
C 0.11 0.69 -1.28

Structure: C#CCOC(=O)/C=C\CC#N

22
C9H10O3
C -3.17 -1.30 3.13
H 2.30 0.88 -3.43
C 0.68 0.46 -1.42
H 6.08 2.24 -2.07
O -3.03 0.47 1.54
H 1.89 2.39 -2.62
H -0.70 -1.54 1.88
C -2.62 -0.60 1.92
H -3.89 -0.66 3.63
H -1.74 -0.28 -0.75
C -1.51 -1.33 1.18
C 5.05 2.01 -2.20
H -3.65 -2.23 2.84
O 2.00 0.74 -1.39
H -2.36 -1.55 3.82
C 0.27 -0.28 -0.21
C 2.46 1.47 -2.53
C 3.88 1.76 -2.33
H -1.91 -2.31 0.88
C -1.01 -0.59 -0.01
O -0.04 0.79 -2.34
H 1.04 -0.54 0.49

Structure: C#CCOC(=O)/C=C/CC(C)=O